Conformers, calculated (gas phase, atoms numbered as in the SMILES, hydrogens last, ±0.4 kJ/mol)

**C=C(/C=C\OC(C)=O)P(C)C**

| conformer | shape | relative energy (kJ/mol) |
| --- | --- | --- |
| 1 | C1-C2-C3-C4 -36°; C3-C4-O5-C6 -174°; C4-O5-C6-C7 -180°; C1-C2-P9-C10 14° | 0.00 |
| 2 | C1-C2-C3-C4 -33°; C3-C4-O5-C6 -172°; C4-O5-C6-C7 -178°; C1-C2-P9-C10 14° | 0.01 |
| 3 | C1-C2-C3-C4 -36°; C3-C4-O5-C6 -178°; C4-O5-C6-C7 178°; C1-C2-P9-C10 13° | 0.05 |
| 4 | C1-C2-C3-C4 -34°; C3-C4-O5-C6 -174°; C4-O5-C6-C7 -180°; C1-C2-P9-C10 -124° | 0.92 |
| 5 | C1-C2-C3-C4 -40°; C3-C4-O5-C6 -171°; C4-O5-C6-C7 -179°; C1-C2-P9-C10 135° | 1.10 |

**C=C(/C=C\OC(C)=O)[N+](=O)[O-]**

| conformer | shape | relative energy (kJ/mol) |
| --- | --- | --- |
| 1 | C1-C2-C3-C4 0°; C3-C4-O5-C6 -179°; C4-O5-C6-C7 180°; C1-C2-N9-O10 -3° | 0.00 |
| 2 | C1-C2-C3-C4 149°; C3-C4-O5-C6 170°; C4-O5-C6-C7 -179°; C1-C2-N9-O10 136° | 7.82 |
| 3 | C1-C2-C3-C4 6°; C3-C4-O5-C6 171°; C4-O5-C6-C7 -2°; C1-C2-N9-O10 179° | 24.72 |

**C=C(/C=C/OC(C)=O)c1ccccc1**

| conformer | shape | relative energy (kJ/mol) |
| --- | --- | --- |
| 1 | C1-C2-C3-C4 -179°; C3-C4-O5-C6 178°; C4-O5-C6-C7 179°; C1-C2-C9-C10 -96° | 0.00 |
| 2 | C1-C2-C3-C4 -41°; C3-C4-O5-C6 177°; C4-O5-C6-C7 -180°; C1-C2-C9-C10 -32° | 2.52 |
| 3 | C1-C2-C3-C4 180°; C3-C4-O5-C6 -3°; C4-O5-C6-C7 180°; C1-C2-C9-C10 -89° | 13.49 |
| 4 | C1-C2-C3-C4 -44°; C3-C4-O5-C6 4°; C4-O5-C6-C7 -178°; C1-C2-C9-C10 -30° | 15.96 |

**C=C(/C=C\OC(C)=O)c1ccccc1**

| conformer | shape | relative energy (kJ/mol) |
| --- | --- | --- |
| 1 | C1-C2-C3-C4 156°; C3-C4-O5-C6 167°; C4-O5-C6-C7 -179°; C1-C2-C9-C10 -48° | 0.00 |
| 2 | C1-C2-C3-C4 -27°; C3-C4-O5-C6 -173°; C4-O5-C6-C7 -179°; C1-C2-C9-C10 144° | 2.94 |
| 3 | C1-C2-C3-C4 -31°; C3-C4-O5-C6 -173°; C4-O5-C6-C7 178°; C1-C2-C9-C10 -37° | 2.95 |

**C=C(/C=C/OC(F)(F)F)CC**

| conformer | shape | relative energy (kJ/mol) |
| --- | --- | --- |
| 1 | C1-C2-C3-C4 180°; C3-C4-O5-C6 -180°; C4-O5-C6-F7 -60°; C1-C2-C10-C11 0° | 0.00 |
| 2 | C1-C2-C3-C4 -177°; C3-C4-O5-C6 176°; C4-O5-C6-F7 -180°; C1-C2-C10-C11 -103° | 1.37 |
| 3 | C1-C2-C3-C4 -180°; C3-C4-O5-C6 0°; C4-O5-C6-F7 -61°; C1-C2-C10-C11 0° | 6.03 |
| 4 | C1-C2-C3-C4 177°; C3-C4-O5-C6 2°; C4-O5-C6-F7 179°; C1-C2-C10-C11 103° | 7.54 |
| 5 | C1-C2-C3-C4 -41°; C3-C4-O5-C6 156°; C4-O5-C6-F7 -60°; C1-C2-C10-C11 114° | 8.89 |

**C=C(/C=C\OC(F)(F)F)CC**

| conformer | shape | relative energy (kJ/mol) |
| --- | --- | --- |
| 1 | C1-C2-C3-C4 -172°; C3-C4-O5-C6 -168°; C4-O5-C6-F7 59°; C1-C2-C10-C11 -106° | 0.00 |
| 2 | C1-C2-C3-C4 179°; C3-C4-O5-C6 -173°; C4-O5-C6-F7 59°; C1-C2-C10-C11 0° | 0.96 |
| 3 | C1-C2-C3-C4 21°; C3-C4-O5-C6 166°; C4-O5-C6-F7 61°; C1-C2-C10-C11 -113° | 5.20 |
| 4 | C1-C2-C3-C4 -19°; C3-C4-O5-C6 -165°; C4-O5-C6-F7 -180°; C1-C2-C10-C11 0° | 6.00 |